## Electron affinities of radicals, computed (isolated molecules, 298.15 K, ±0.5 kcal/mol)

| radical | anion | electron affinity (kcal/mol) |
| --- | --- | --- |
| C=CSC([CH]C(C)=O)C=C | C=CSC(C=C)[CH-]C(C)=O | 50.1 |
| [CH2]C(=O)CC(C=C)SC=C | C=CSC(C=C)CC([CH2-])=O | 51.4 |
| C=CSC(C=C)CC[O] | C=CSC(C=C)CC[O-] | 50.3 |